**Elephant cut from diamond, C83H72, heated, 1.5 ps at each temperature, computed**

temperature (K)  bonds left from before heating  pieces  outcome
300              100%                            1       holds its shape
700              100%                            1       holds its shape
1100             100%                            1       holds its shape
1600             100%                            1       holds its shape
2200             100%                            1       holds its shape


**Giraffe cut from silver chloride, Ag25Cl25**

Root-mean-square spreads of the atoms along three axes (Å): as cut 6.3 × 4.1 × 1.8, relaxed 4.2 × 2.6 × 2.1

Energy released: 22.8 eV, ±2%


**Skateboard cut from germanium, Ge49H68, heated, 1.5 ps at each temperature**

| temperature (K) | bonds left from before heating | pieces | outcome |
| --- | --- | --- | --- |
| 300 | 100% | 1 | holds its shape |
| 700 | 100% | 1 | holds its shape |
| 1100 | 100% | 1 | holds its shape |
| 1600 | 100% | 1 | bends but holds |
| 2200 | 96% | 1 | bends but holds |


**Snowman cut from germanium, Ge47H50, heated, 1.5 ps at each temperature**

temperature (K),bonds left from before heating,pieces,outcome
300,100%,1,holds its shape
700,100%,1,holds its shape
1100,100%,1,holds its shape
1600,100%,1,holds its shape
2200,100%,1,holds its shape